Computed tautomeric equilibria (isolated molecules, 298.15 K, machine-learned potential, ±0.5 kcal/mol)

tautomer A	tautomer B	ΔH (A to B) (kcal/mol)	ΔG (A to B) (kcal/mol)	B at equilibrium (%)
OC(C=CC(O)O)=C1CO1	O=C(C=CC(O)O)C1CO1	-20.1	-19.8	>99
OC(C=CC(O)S)=Cc1ccccc1	O=C(C=CC(O)S)Cc1ccccc1	-5.4	-5.6	>99